# Conformers, calculated (isolated molecules, atoms numbered as in the SMILES, hydrogens last, machine-learned potential, ±0.4 kJ/mol)

## C[C@@H]1CC[C@H]2CCCCC[C@H]2C1

{"conformer": "1", "shape": "C1 on C2 axial; C6 on C5 axial; C10 on C11 equatorial", "relative_energy_kj_per_mol": 0.00}
{"conformer": "2", "shape": "differs in other angles", "relative_energy_kj_per_mol": 1.26}
{"conformer": "3", "shape": "differs in other angles", "relative_energy_kj_per_mol": 11.12}

## N#CCCc1cccc(C(N)=O)c1

{"conformer": "1", "shape": "C2-C3-C4-C5 60°; C3-C4-C5-C6 97°; C8-C9-C10-N11 -155°; C9-C10-N11-H21 20°", "relative_energy_kj_per_mol": 0.00}
{"conformer": "2", "shape": "C2-C3-C4-C5 -64°; C3-C4-C5-C6 92°; C8-C9-C10-N11 -17°; C9-C10-N11-H21 -172°", "relative_energy_kj_per_mol": 5.38}
{"conformer": "3", "shape": "C2-C3-C4-C5 -65°; C3-C4-C5-C6 89°; C8-C9-C10-N11 19°; C9-C10-N11-H21 21°", "relative_energy_kj_per_mol": 5.52}
{"conformer": "4", "shape": "C2-C3-C4-C5 -179°; C3-C4-C5-C6 94°; C8-C9-C10-N11 21°; C9-C10-N11-H21 21°", "relative_energy_kj_per_mol": 7.17}
{"conformer": "5", "shape": "C2-C3-C4-C5 180°; C3-C4-C5-C6 86°; C8-C9-C10-N11 159°; C9-C10-N11-H21 -23°", "relative_energy_kj_per_mol": 8.49}